# Conformers of OC[C@H]1C[C@H]2CCC[C@@H]2O1 (computed, isolated molecules, atoms numbered as in the SMILES, hydrogens last, ±0.004 eV)

conformer: shape | relative energy (eV)
1: H11-O1-C2-C3 -58°; O1-C2-C3-C4 -63° | 0.000
2: H11-O1-C2-C3 -162°; O1-C2-C3-C4 -52° | 0.095
3: H11-O1-C2-C3 174°; O1-C2-C3-C4 62° | 0.106
4: H11-O1-C2-C3 72°; O1-C2-C3-C4 61° | 0.109
5: H11-O1-C2-C3 79°; O1-C2-C3-C4 -56° | 0.136